**Isomers, calculated (isolated molecules, 298.15 K, ±1 kJ/mol)**

C15H30N2:

isomer,relative enthalpy (kJ/mol)
CN(C)[C@H]1CC[C@H](CN)[C@@H]2CCCCC[C@@H]2C1,19.4
CN(C)[C@H]1CC[C@H](CN)[C@@H]2CCCCC[C@H]2C1,5.8
CN(C)[C@H]1CC[C@@H](CN)[C@H]2CCCCC[C@@H]2C1,4.0
CN(C)[C@H]1CC[C@H](CN)[C@H]2CCCCC[C@H]2C1,0.0

C12H7FN6OS:

isomer,relative enthalpy (kJ/mol)
C#CNc1c(C)nsc1C#Cc1nc(F)nc(/C=N\O)n1,0.2
C#CNc1c(C)nsc1C#Cc1nc(F)nc(/C=N/O)n1,0.0

C9H16O:

isomer,relative enthalpy (kJ/mol)
C=C[C@H]1CCC[C@H](CO)C1,7.6
C=C[C@H]1CCC[C@@H](CO)C1,0.0

C9H16OS:

isomer,relative enthalpy (kJ/mol)
C[C@H]1C[C@H]2C[C@H](CO)S[C@@H]2C1,27.4
C[C@H]1C[C@@H]2C[C@H](CO)S[C@H]2C1,24.8
C[C@H]1C[C@H]2C[C@@H](CO)S[C@H]2C1,0.7
C[C@H]1C[C@H]2C[C@H](CO)S[C@H]2C1,0.0